Geometry (calculated, gas phase, Å, at the energy minimum)

C1CCN[C@H]2C[C@H]3CCCCNC[C@@H]3[C@@H]2CC1, C15H28N2:

Rotational constants (GHz): 0.988, 0.260, 0.233

45
C1CCN[C@H]2C[C@H]3CCCCNC[C@@H]3[C@@H]2CC1
C -3.503 0.058 -2.250
C -3.674 -1.433 -1.984
C -3.103 -1.972 -0.679
N -1.654 -2.164 -0.687
C -0.857 -1.202 0.059
C 0.414 -1.843 0.606
C 1.322 -0.668 0.991
C 2.805 -0.958 0.782
C 3.737 0.253 0.856
C 3.573 1.183 2.061
C 2.518 2.292 1.949
N 1.148 1.873 2.241
C 0.281 1.646 1.089
C 0.802 0.536 0.171
C -0.285 -0.044 -0.762
C -1.246 0.995 -1.327
C -2.087 0.566 -2.539
H -3.924 0.625 -1.413
H -4.125 0.298 -3.115
H -3.238 -2.006 -2.807
H -4.747 -1.646 -1.983
H -3.405 -1.317 0.150
H -3.566 -2.943 -0.493
H -1.448 -3.084 -0.327
H -1.440 -0.785 0.897
H 0.866 -2.426 -0.203
H 0.219 -2.520 1.439
H 1.172 -0.433 2.045
H 3.123 -1.697 1.523
H 2.942 -1.429 -0.197
H 4.761 -0.126 0.848
H 3.643 0.851 -0.055
H 4.530 1.686 2.219
H 3.369 0.606 2.967
H 2.782 3.059 2.678
H 2.593 2.764 0.959
H 0.711 2.560 2.836
H 0.139 2.560 0.495
H -0.697 1.364 1.487
H 1.599 0.960 -0.442
H 0.228 -0.514 -1.609
H -0.641 1.853 -1.632
H -1.910 1.365 -0.539
H -1.540 -0.181 -3.120
H -2.188 1.440 -3.185

C1CCN[C@H]2C[C@@H]3CCCCNC[C@H]3[C@H]2CC1, C15H28N2:

Rotational constants (GHz): 0.958, 0.276, 0.243

45
C1CCN[C@H]2C[C@@H]3CCCCNC[C@H]3[C@H]2CC1
C 3.598 -0.984 1.587
C 3.646 -1.450 0.126
C 2.698 -2.614 -0.189
N 1.327 -2.523 0.277
C 0.518 -1.445 -0.247
C -0.955 -1.621 0.183
C -1.533 -0.216 0.447
C -2.993 -0.072 0.003
C -3.212 0.137 -1.503
C -3.429 1.593 -1.919
C -2.273 2.568 -1.709
N -1.901 2.720 -0.299
C -0.594 2.180 0.063
C -0.498 0.694 -0.220
C 0.841 0.026 0.136
C 1.252 0.173 1.608
C 2.759 0.267 1.849
H 4.613 -0.768 1.925
H 3.242 -1.802 2.223
H 3.449 -0.606 -0.536
H 4.655 -1.792 -0.117
H 3.116 -3.523 0.249
H 2.670 -2.773 -1.270
H 1.288 -2.536 1.287
H 0.583 -1.514 -1.338
H -1.009 -2.247 1.076
H -1.517 -2.141 -0.594
H -1.497 -0.019 1.523
H -3.454 0.756 0.538
H -3.512 -0.981 0.318
H -2.389 -0.301 -2.077
H -4.104 -0.415 -1.807
H -3.697 1.619 -2.979
H -4.289 1.979 -1.366
H -2.585 3.539 -2.098
H -1.408 2.263 -2.309
H -1.928 3.696 -0.045
H 0.228 2.681 -0.474
H -0.453 2.374 1.127
H -0.601 0.563 -1.303
H 1.632 0.436 -0.494
H 0.805 1.078 2.023
H 0.839 -0.649 2.202
H 2.917 0.566 2.889
H 3.155 1.082 1.235

C#CC[C@H](C=O)CC(=C)C, C9H12O:

Rotational constants (GHz): 1.450, 1.195, 0.761

22
C#CC[C@H](C=O)CC(=C)C
C 1.249 2.971 -1.195
C 1.045 1.791 -1.333
C 0.813 0.354 -1.464
C 1.211 -0.401 -0.198
C 1.158 -1.892 -0.409
O 0.921 -2.434 -1.461
C 0.417 0.028 1.050
C -1.079 -0.020 0.889
C -1.799 1.104 0.880
C -1.719 -1.370 0.745
H 1.424 4.012 -1.092
H 1.376 -0.037 -2.311
H -0.241 0.176 -1.678
H 2.264 -0.192 0.024
H 1.380 -2.493 0.494
H 0.715 -0.616 1.884
H 0.717 1.044 1.304
H -2.875 1.079 0.776
H -1.326 2.072 0.970
H -2.804 -1.289 0.769
H -1.441 -1.849 -0.195
H -1.405 -2.038 1.550

C=C[C@H](O)O/C=C/Cl, C5H7ClO2:

Rotational constants (GHz): 6.506, 0.654, 0.614

15
C=C[C@H](O)O/C=C/Cl
C 1.568 -2.138 -0.817
C 0.774 -1.120 -1.136
C 0.324 -0.081 -0.152
O 0.491 -0.456 1.178
O -1.033 0.181 -0.471
C -1.593 1.292 0.080
C -1.076 2.054 1.043
Cl -1.931 3.463 1.564
H 1.942 -2.266 0.189
H 1.872 -2.858 -1.562
H 0.417 -0.981 -2.148
H 0.888 0.848 -0.266
H 0.068 -1.312 1.294
H -2.552 1.514 -0.363
H -0.158 1.859 1.568